# Conformers of CC(=O)N[C@@](NO)(P(C)C)[Si](C)(C)N1C[C@@H]([N+](=O)[O-])C[C@H]1C(C)=O, computed (isolated molecules, atoms numbered as in the SMILES, hydrogens last, ±0.4 kJ/mol)

conformer,shape,ΔE (kJ/mol)
1,C1-C2-N4-C5 179°; C2-N4-C5-N6 153°; N4-C5-N6-O7 56°; C5-N6-O7-H30 53°; N4-C5-P8-C9 169°; hydrogen bond N6-H···O24 2.14 Å,0.00
2,C1-C2-N4-C5 177°; C2-N4-C5-N6 14°; N4-C5-N6-O7 58°; C5-N6-O7-H30 -79°; N4-C5-P8-C9 -152°; hydrogen bond N4-H···O24 1.96 Å; hydrogen bond O7-H···O3 1.88 Å,5.23
3,C1-C2-N4-C5 -172°; C2-N4-C5-N6 156°; N4-C5-N6-O7 -49°; C5-N6-O7-H30 -120°; N4-C5-P8-C9 63°; hydrogen bond O7-H···O24 1.87 Å,5.64
4,C1-C2-N4-C5 178°; C2-N4-C5-N6 -58°; N4-C5-N6-O7 168°; C5-N6-O7-H30 121°; N4-C5-P8-C9 15°; hydrogen bond N4-H···O24 2.25 Å; hydrogen bond N6-H···O3 2.18 Å,7.18
5,C1-C2-N4-C5 -173°; C2-N4-C5-N6 -175°; N4-C5-N6-O7 -53°; C5-N6-O7-H30 -131°; N4-C5-P8-C9 -144°,9.43